Calculated positions (Å), relaxed molecules. Atoms in the order of the SMILES, hydrogens last

O=C(CS)SCF:

Positions:
O1 0.373 -1.129 0.685
C2 0.428 -0.061 0.133
C3 1.423 1.009 0.516
S4 0.868 1.859 2.017
S5 -0.669 0.441 -1.178
C6 -1.675 -1.036 -1.281
F7 -1.158 -1.935 -2.183
H8 1.500 1.773 -0.255
H9 2.394 0.548 0.673
H10 0.882 0.767 2.790
H11 -2.664 -0.737 -1.618
H12 -1.700 -1.499 -0.299

Bonds of each atom but hydrogen, with their lengths:
O1: C2 1.203
C2: O1 1.203, C3 1.511, S5 1.782
C3: C2 1.511, S4 1.812, H8 1.088, H9 1.086
S4: C3 1.812, H10 1.338
S5: C2 1.782, C6 1.790
C6: S5 1.790, F7 1.374, H11 1.087, H12 1.086
F7: C6 1.374

N#Cc1ccc([C@H]2C(=O)NC(=O)[C@H]2F)cc1:

Positions:
N1 2.204 4.864 -1.711
C2 1.682 3.890 -1.362
C3 1.033 2.687 -0.929
C4 1.646 1.450 -1.140
C5 1.014 0.289 -0.723
C6 -0.228 0.348 -0.093
C7 -0.911 -0.900 0.382
C8 -0.905 -2.064 -0.609
O9 -0.992 -2.015 -1.805
N10 -0.837 -3.228 0.144
C11 -0.623 -3.026 1.495
O12 -0.603 -3.869 2.348
C13 -0.364 -1.526 1.667
F14 1.006 -1.372 1.738
C15 -0.833 1.587 0.110
C16 -0.211 2.755 -0.303
H17 2.608 1.406 -1.628
H18 1.491 -0.665 -0.893
H19 -1.970 -0.685 0.556
H20 -0.925 -4.145 -0.265
H21 -0.799 -1.136 2.583
H22 -1.801 1.640 0.588
H23 -0.682 3.715 -0.148

Bonds of each atom but hydrogen, with their lengths:
N1: C2 1.159
C2: N1 1.159, C3 1.434
C3: C2 1.434, C4 1.397, C16 1.394
C4: C3 1.397, C5 1.386, H17 1.080
C5: C4 1.386, C6 1.394, H18 1.080
C6: C5 1.394, C7 1.500, C15 1.394
C7: C6 1.500, C8 1.529, C13 1.530, H19 1.095
C8: C7 1.529, O9 1.200, N10 1.388
O9: C8 1.200
N10: C8 1.388, C11 1.383, H20 1.008
C11: N10 1.383, O12 1.199, C13 1.532
O12: C11 1.199
C13: C7 1.530, C11 1.532, F14 1.380, H21 1.086
F14: C13 1.380
C15: C6 1.394, C16 1.386, H22 1.081
C16: C3 1.394, C15 1.386, H23 1.080